Geometry, calculated (gas phase, Å, at the energy minimum)

C[C@@H]1CCN[C@H](B(O)O)O1, C5H12BNO3:

22
C[C@@H]1CCN[C@H](B(O)O)O1 C5H12BNO3
H -2.067 0.269 -2.087
C 0.186 -1.146 -1.289
O -1.154 1.931 2.434
B -0.203 0.970 2.428
O 0.271 0.502 3.609
H -0.792 0.521 -3.289
C 0.362 0.399 1.053
H -0.179 -1.512 1.413
N 0.659 -1.012 1.137
H -1.289 1.850 -2.232
C 1.127 -1.525 -0.150
H -0.764 -1.674 -1.176
H 1.315 0.896 0.812
C -1.123 0.776 -2.283
H 1.250 -2.605 -0.080
O -0.569 0.736 0.018
H 0.614 -1.427 -2.254
H 0.906 -0.202 3.453
C -0.090 0.352 -1.269
H 0.855 0.886 -1.450
H -1.432 2.111 1.532
H 2.116 -1.095 -0.331

Rotational constants (GHz): 2.199, 0.941, 0.688

CN(C)c1c[nH]c2cc(C(C)(C)C)ccc12, C14H20N2:

36
CN(C)c1c[nH]c2cc(C(C)(C)C)ccc12 C14H20N2
C -1.041 -0.236 2.422
H 1.612 -1.151 -4.547
H 3.388 0.849 -1.988
H 0.035 -1.209 -3.758
H 1.384 -2.122 -3.085
C -0.646 -0.150 1.041
N -2.368 -0.249 2.888
C -3.086 0.982 2.585
H 3.382 -0.918 -2.097
C -2.477 -0.571 4.295
C 0.113 -0.336 3.157
H 0.050 1.351 -3.634
H 1.632 1.362 -4.416
C 1.490 -0.141 -0.179
H -2.002 -1.531 4.490
C 1.123 1.306 -3.452
H 1.403 2.180 -2.863
C 0.801 -0.051 -1.379
C 3.035 -0.001 -2.573
C -1.335 -0.077 -0.178
H 0.253 -0.436 4.219
H -3.530 -0.642 4.562
H -2.984 1.227 1.532
C 0.759 -0.194 1.011
C -0.614 -0.028 -1.354
C 1.517 0.015 -2.725
H 3.497 0.058 -3.559
H 2.570 -0.174 -0.150
H -1.155 0.025 -2.288
H -2.705 1.829 3.173
H 2.157 -0.423 2.582
H -2.011 0.191 4.938
H -4.143 0.846 2.812
C 1.109 -1.190 -3.580
N 1.202 -0.312 2.302
H -2.416 -0.076 -0.204

Rotational constants (GHz): 1.351, 0.270, 0.242

C=CN1C[C@@H](OC(C)=O)CC1=O, C8H11NO3:

23
C=CN1C[C@@H](OC(C)=O)CC1=O C8H11NO3
H 2.676 -2.939 0.734
C -0.577 0.404 -0.817
N -0.986 1.161 0.348
H -1.414 -1.739 1.583
C -0.372 3.330 -0.503
O 1.462 -1.641 -1.823
H 0.428 0.678 -1.133
H -0.316 4.392 -0.333
C -1.643 -1.025 0.798
C 2.867 -2.088 0.084
C -1.602 0.399 1.315
H 3.634 -2.331 -0.641
O -2.045 0.815 2.361
H -2.650 -1.222 0.429
H -1.231 2.917 1.397
O 0.622 -1.426 0.250
H -1.257 0.572 -1.656
H -0.869 -1.734 -1.142
C -0.635 -1.046 -0.336
C 1.607 -1.704 -0.630
H -0.021 2.948 -1.450
C -0.869 2.540 0.452
H 3.192 -1.261 0.712

Rotational constants (GHz): 1.500, 0.615, 0.514

CC(C)(C)[C@@H]1C=CCC[C@@H]1OC(F)(F)F, C11H17F3O:

32
CC(C)(C)[C@@H]1C=CCC[C@@H]1OC(F)(F)F C11H17F3O
C 0.426 1.517 -1.849
H 3.168 0.705 0.074
C -1.064 0.306 0.379
H 0.554 -1.239 -1.836
H 1.029 1.722 -2.735
C 0.352 -1.287 2.239
O -1.326 -0.874 -0.430
H 2.412 2.281 -0.173
H 0.186 2.475 -1.383
H -0.501 1.052 -2.181
C 1.475 -0.729 -1.569
C -2.522 -0.978 -1.004
C -1.645 0.130 1.775
F -3.523 -1.153 -0.129
H 2.054 -0.564 -2.479
H 2.124 -0.699 1.316
H -1.513 1.161 -0.123
F -2.504 -2.030 -1.809
F -2.851 0.096 -1.736
C 1.207 0.617 -0.892
C 2.554 1.291 -0.609
C 0.450 0.485 0.459
C 1.054 -0.552 1.374
H -1.327 0.994 2.363
H 0.865 -2.027 2.840
H 0.567 1.465 0.942
H -2.732 0.140 1.743
C -1.129 -1.150 2.420
H 3.113 1.407 -1.537
H -1.375 -1.154 3.483
H -1.633 -2.017 1.985
H 2.052 -1.391 -0.923

Rotational constants (GHz): 0.803, 0.516, 0.386